# Computed tautomers (gas phase, 298.15 K, ±1.4 kJ/mol)

tautomer A,tautomer B,ΔH (A to B) (kJ/mol),ΔG (A to B) (kJ/mol)
N=CC(O)C(=O)F,NCC(=O)C(=O)F,-11,-15
N=CC(=O)C(O)F,NCC(=O)C(=O)F,-49,-54
N=CC(O)=C(O)F,NCC(=O)C(=O)F,-55,-61
NC=C(O)C(=O)F,NCC(=O)C(=O)F,35,31